# Calculated deprotonation enthalpies (gas phase, 298.15 K, ±0.02 eV)

## CC(C)c1ccccc1S

{"ion_formed": "CC(C)c1ccccc1[S-]", "atom": "S", "deprotonation_enthalpy_ev": 14.631}

## CC(C)c1ccccc1S(C)(=O)=O

{"ion_formed": "[CH2-]S(=O)(=O)c1ccccc1C(C)C", "atom": "C", "deprotonation_enthalpy_ev": 15.699}

## CCc1ccccc1C(N)=O

{"ion_formed": "CCc1ccccc1C([NH-])=O", "atom": "N", "deprotonation_enthalpy_ev": 15.373}

## CCc1ccccc1CO

{"ion_formed": "CCc1ccccc1C[O-]", "atom": "O", "deprotonation_enthalpy_ev": 16.000}